# Calculated enthalpies of isomers of C13H19FN4O4S (isolated molecules, 298.15 K, ±0.3 kcal/mol)

isomer: relative enthalpy (kcal/mol)
- NN(COCc1cc(F)ns1)C(=O)[C@@H]1OCN[C@@H]2CCCO[C@@H]21: 0.0
- NN(COCc1cc(F)ns1)C(=O)[C@@H]1OCN[C@H]2CCCO[C@H]21: 4.1
- NN(COCc1cc(F)ns1)C(=O)[C@@H]1OCN[C@H]2CCCO[C@@H]21: 2.1
- NN(COCc1cc(F)ns1)C(=O)[C@@H]1OCN[C@@H]2CCCO[C@H]21: 3.2